Distorted molecules, calculated positions (Å) and forces (eV/Å, ±0.009). Atoms in the order of the SMILES, hydrogens last

CC(=O)C[C@H](O)[C@@H](O)C[N+](=O)[O-]

Energy above the relaxed shape: 1.183 eV

atom x y z Fx Fy Fz
C1 1.384 -2.410 2.301 3.252 -1.064 1.630
C2 0.814 -1.971 1.057 -1.642 2.342 -2.702
O3 0.369 -2.679 0.174 0.280 -1.188 0.408
C4 0.706 -0.443 0.785 3.418 0.459 3.566
C5 -0.158 0.004 -0.285 -1.701 -1.226 -0.931
O6 0.253 -0.618 -1.461 0.112 -0.142 -1.743
C7 -0.160 1.468 -0.600 4.184 -0.917 1.568
O8 1.131 1.830 -1.062 1.188 -0.360 -1.532
C9 -1.135 1.895 -1.529 -1.916 0.494 -1.346
N10 -2.472 1.651 -0.933 -3.016 -0.829 -3.646
O11 -3.336 1.083 -1.683 1.973 0.637 1.306
O12 -2.766 2.132 0.120 0.413 0.449 1.649
H13 2.453 -1.944 2.462 -2.107 -0.498 -0.311
H14 1.595 -3.517 2.289 -0.687 1.107 0.151
H15 0.755 -2.086 3.136 0.191 -0.242 -0.075
H16 1.810 -0.123 0.592 -1.750 -0.291 0.271
H17 0.417 0.051 1.757 0.357 -0.345 -0.757
H18 -1.184 -0.295 -0.022 -0.102 -0.039 -0.135
H19 0.309 -1.577 -1.347 -0.232 0.278 0.369
H20 -0.146 2.034 0.283 -0.914 0.616 1.502
H21 1.453 1.212 -1.769 -0.839 0.615 1.030
H22 -1.047 1.386 -2.469 -0.332 -0.404 -0.282
H23 -1.052 2.950 -1.698 -0.130 0.548 0.009

Bond to hydrogen, length, relaxed length, force on H away from its neighbour:
C1–H13 1.177 1.088 -2.153
C1–H14 1.127 1.086 -1.218
C1–H15 1.094 1.091 -0.239
C4–H16 1.166 1.094 -1.782
C4–H17 1.128 1.092 -0.895
C5–H18 1.101 1.095 0.073
O6–H19 0.967 0.966 -0.246
C7–H20 1.049 1.088 1.585
O8–H21 0.993 0.965 -1.389
C9–H22 1.073 1.083 0.412
C9–H23 1.072 1.086 0.528

CCC(=S)OCCl

Energy above the relaxed shape: 4.376 eV

atom x y z Fx Fy Fz
C1 -1.154 1.281 -1.202 16.882 -5.566 5.114
C2 -1.207 -0.138 -0.743 -4.043 -0.855 -2.065
C3 -0.091 -0.549 -0.059 6.197 -5.841 -12.755
S4 1.137 -1.354 -1.041 -1.113 0.545 0.749
O5 0.126 -0.341 1.044 1.735 2.940 15.389
C6 1.349 -0.734 1.842 0.504 2.188 -2.106
Cl7 2.603 0.542 1.601 -0.527 -0.713 -0.339
H8 -0.639 1.709 -0.311 -1.130 1.030 -0.490
H9 -0.242 1.361 -1.913 -2.038 -0.170 0.430
H10 -1.908 1.611 -1.437 -13.537 6.443 -4.428
H11 -1.952 -0.440 -0.038 -1.695 0.792 0.465
H12 -1.363 -0.827 -1.575 0.173 0.181 0.047
H13 1.675 -1.669 1.519 0.517 -1.235 -1.128
H14 1.336 -0.721 2.894 -1.924 0.263 1.119

Bond to hydrogen, length, relaxed length, force on H away from its neighbour:
C1–H8 1.115 1.089 -0.518
C1–H9 1.159 1.087 -1.879
C1–H10 0.856 1.088 15.624
C2–H11 1.069 1.090 1.264
C2–H12 1.091 1.085 -0.175
C6–H13 1.042 1.084 1.620
C6–H14 1.052 1.081 1.146

O=C/C=C\c1cccc(CCl)c1

Energy above the relaxed shape: 0.239 eV

atom x y z Fx Fy Fz
O1 -2.225 -2.233 2.732 0.006 -0.011 0.004
C2 -1.640 -1.826 1.749 -0.026 0.056 0.001
C3 -0.716 -2.670 0.979 -0.003 -0.050 0.015
C4 0.054 -2.249 -0.039 0.039 -0.001 -0.033
C5 0.237 -0.863 -0.498 0.010 0.002 0.033
C6 0.310 -0.604 -1.872 -0.005 -0.034 0.022
C7 0.471 0.692 -2.336 0.035 0.023 -0.048
C8 0.582 1.747 -1.436 -0.008 0.060 -0.039
C9 0.545 1.504 -0.067 -0.274 0.261 0.289
C10 0.675 2.627 0.911 -1.126 0.130 0.198
Cl11 -1.095 3.170 1.600 2.063 -0.620 -0.789
C12 0.378 0.200 0.393 0.001 -0.075 0.005
H13 -1.817 -0.805 1.376 0.003 -0.019 0.006
H14 -0.727 -3.719 1.247 0.000 0.022 -0.009
H15 0.605 -2.998 -0.598 -0.016 0.010 0.010
H16 0.227 -1.425 -2.572 -0.002 0.017 0.006
H17 0.515 0.883 -3.399 -0.003 0.003 0.012
H18 0.709 2.759 -1.798 -0.015 -0.006 0.005
H19 1.260 2.339 1.779 -0.334 0.081 0.200
H20 1.111 3.509 0.452 -0.333 0.146 0.106
H21 0.381 0.010 1.459 -0.011 0.006 0.004

Bond to hydrogen, length, relaxed length, force on H away from its neighbour:
C2–H13 1.101 1.101 -0.020
C3–H14 1.083 1.083 -0.024
C4–H15 1.085 1.085 -0.020
C6–H16 1.082 1.082 -0.017
C7–H17 1.081 1.081 -0.011
C8–H18 1.082 1.082 -0.009
C10–H19 1.086 1.086 -0.042
C10–H20 1.086 1.086 -0.060
C12–H21 1.083 1.083 0.003